# Enthalpies of isomers, computed (isolated molecules, 298.15 K)

## C11H13NO4 (±0.7 kcal/mol)

| isomer | relative enthalpy (kcal/mol) |
| --- | --- |
| COC[C@@H](CC=O)c1ccc([N+](=O)[O-])cc1 | 90.5 |
| O=[N+]([O-])c1ccc(C/C(O)=C/CCO)cc1 | 82.5 |
| CO[C@@H](NC(=O)c1ccccc1)OC(C)=O | 0.0 |

## C10H14O2S (±0.2 kcal/mol)

| isomer | relative enthalpy (kcal/mol) |
| --- | --- |
| C=C(C)/C=C/C=C\C=C/S(C)(=O)=O | 4.2 |
| C=C(C)/C=C/C=C/C=C\S(C)(=O)=O | 2.1 |
| C=C(C)/C=C/C=C\C=C\S(C)(=O)=O | 1.4 |
| C=C(C)/C=C/C=C/C=C/S(C)(=O)=O | 0.0 |

## C12H11FO3 (±0.3 kcal/mol)

| isomer | relative enthalpy (kcal/mol) |
| --- | --- |
| C=CO[C@@H](/C=C\C(=O)O)c1ccc(F)cc1 | 0.4 |
| C=CO[C@@H](/C=C/C(=O)O)c1ccc(F)cc1 | 0.0 |

## C19H32N2O2 (±1 kcal/mol)

| isomer | relative enthalpy (kcal/mol) |
| --- | --- |
| C#C[C@@H]1C[C@]2(NO)OCCC[C@@H]2[C@H]1CNC(C)(C)C1CCCC1 | 101.3 |
| OC[C@@H]1CN[C@](C#CC2CCCCC2)(O[C@@H]2CCCCCN2)C1 | 72.0 |
| COC(=O)[C@@H]1[C@@H](C[C@@H]2NCC[C@@H]3C[C@]34CCCC[C@H]24)CN[C@@H]1C | 54.7 |
| CC(C)(C)NC(=O)[C@@H]1CC[C@H]1NC(=O)C1C[C@@H]2CCCC[C@H]2C1 | 0.0 |

## C15H16N6O2S (±0.3 kcal/mol)

| isomer | relative enthalpy (kcal/mol) |
| --- | --- |
| C#C[C@@]1(C(=O)Nc2cscn2)CC[C@@H](CC(=O)Nc2cnc[nH]2)N1 | 3.7 |
| C#C[C@@]1(C(=O)Nc2cscn2)CC[C@H](CC(=O)Nc2cnc[nH]2)N1 | 0.0 |

## C12H14F3NO2 (±0.3 kcal/mol)

| isomer | relative enthalpy (kcal/mol) |
| --- | --- |
| CC(C)(C)c1ccc(/C=N\O)c(OC(F)(F)F)c1 | 2.4 |
| CC(C)(C)c1ccc(/C=N/O)c(OC(F)(F)F)c1 | 0.0 |